Calculated bond lengths and angles (gas phase, atoms numbered as in the SMILES, hydrogens last):

O/N=C\c1ccc(O)c(OCOc2nccs2)c1C(F)(F)F

{"bond": "O1-N2", "length_angstrom": 1.401}
{"bond": "N2=C3", "length_angstrom": 1.278}
{"bond": "C3-C4", "length_angstrom": 1.480}
{"bond": "C4:C5", "length_angstrom": 1.399}
{"bond": "C5:C6", "length_angstrom": 1.380}
{"bond": "C6:C7", "length_angstrom": 1.393}
{"bond": "C7-O8", "length_angstrom": 1.341}
{"bond": "C7:C9", "length_angstrom": 1.397}
{"bond": "C9-O10", "length_angstrom": 1.380}
{"bond": "O10-C11", "length_angstrom": 1.412}
{"bond": "C11-O12", "length_angstrom": 1.406}
{"bond": "O12-C13", "length_angstrom": 1.338}
{"bond": "C13:N14", "length_angstrom": 1.296}
{"bond": "N14:C15", "length_angstrom": 1.382}
{"bond": "C15:C16", "length_angstrom": 1.354}
{"bond": "C16:S17", "length_angstrom": 1.724}
{"bond": "C9:C18", "length_angstrom": 1.399}
{"bond": "C18-C19", "length_angstrom": 1.509}
{"bond": "C19-F20", "length_angstrom": 1.336}
{"bond": "C19-F21", "length_angstrom": 1.343}
{"bond": "C19-F22", "length_angstrom": 1.335}
{"bond": "C18:C4", "length_angstrom": 1.400}
{"bond": "S17:C13", "length_angstrom": 1.723}

{"angle": "O1-N2-C3", "value_degrees": 112.5}
{"angle": "N2-C3-C4", "value_degrees": 127.2}
{"angle": "C3-C4-C5", "value_degrees": 117.8}
{"angle": "C3-C4-C18", "value_degrees": 124.1}
{"angle": "C5-C4-C18", "value_degrees": 118.0}
{"angle": "C4-C5-C6", "value_degrees": 121.8}
{"angle": "C5-C6-C7", "value_degrees": 120.5}
{"angle": "C6-C7-O8", "value_degrees": 118.4}
{"angle": "C6-C7-C9", "value_degrees": 118.5}
{"angle": "O8-C7-C9", "value_degrees": 123.2}
{"angle": "C7-C9-O10", "value_degrees": 119.0}
{"angle": "C7-C9-C18", "value_degrees": 121.1}
{"angle": "O10-C9-C18", "value_degrees": 119.8}
{"angle": "C9-O10-C11", "value_degrees": 113.7}

CC[C@H]1CN(N)CCO1

{"bond": "C1-C2", "length_angstrom": 1.521}
{"bond": "C2-C3", "length_angstrom": 1.514}
{"bond": "C3-C4", "length_angstrom": 1.520}
{"bond": "C4-N5", "length_angstrom": 1.456}
{"bond": "N5-N6", "length_angstrom": 1.424}
{"bond": "N5-C7", "length_angstrom": 1.454}
{"bond": "C7-C8", "length_angstrom": 1.514}
{"bond": "C8-O9", "length_angstrom": 1.416}
{"bond": "O9-C3", "length_angstrom": 1.419}

{"angle": "C1-C2-C3", "value_degrees": 112.5}
{"angle": "C2-C3-C4", "value_degrees": 112.4}
{"angle": "C2-C3-O9", "value_degrees": 107.9}
{"angle": "C4-C3-O9", "value_degrees": 109.9}
{"angle": "C3-C4-N5", "value_degrees": 110.2}
{"angle": "C4-N5-N6", "value_degrees": 112.2}
{"angle": "C4-N5-C7", "value_degrees": 109.7}
{"angle": "N6-N5-C7", "value_degrees": 108.2}
{"angle": "N5-C7-C8", "value_degrees": 109.1}
{"angle": "C7-C8-O9", "value_degrees": 111.1}
{"angle": "C8-O9-C3", "value_degrees": 110.8}